**Heats of reaction, calculated (gas phase, 298.15 K, machine-learned potential, ±3 kJ/mol)**

{"reaction": "CCc1cccc2ccc(CO)cc12 + C ⇌ CC + Cc1cccc2ccc(CO)cc12", "type": "exchange of groups with methane", "heat_of_reaction_kj_per_mol": 9, "delta_g_kj_per_mol": 5, "log10_k": -0.8}
{"reaction": "CCc1cccc2ccc(CO)cc12 + O[N+](=O)[O-] ⇌ CCc1cccc2c([N+](=O)[O-])cc(CO)cc12 + O", "type": "nitration of the aromatic ring with nitric acid", "heat_of_reaction_kj_per_mol": -111, "delta_g_kj_per_mol": -105, "log10_k": 18.5}
{"reaction": "O=CC=Cc1cccc(CCl)c1 + ClCl ⇌ O=CC=Cc1ccc(Cl)c(CCl)c1 + Cl", "type": "chlorination of the aromatic ring", "heat_of_reaction_kj_per_mol": -121, "delta_g_kj_per_mol": -117, "log10_k": 20.6}
{"reaction": "O=CC=Cc1cccc(CCl)c1 + O[N+](=O)[O-] ⇌ O=CC=Cc1cccc(CCl)c1[N+](=O)[O-] + O", "type": "nitration of the aromatic ring with nitric acid", "heat_of_reaction_kj_per_mol": -99, "delta_g_kj_per_mol": -91, "log10_k": 15.9}
{"reaction": "CS(=O)(=O)c1cscc1Cc1ccccc1 + ClCl ⇌ CS(=O)(=O)c1cscc1Cc1cccc(Cl)c1 + Cl", "type": "chlorination of the aromatic ring", "heat_of_reaction_kj_per_mol": -123, "delta_g_kj_per_mol": -120, "log10_k": 21.0}
{"reaction": "CS(=O)(=O)c1cscc1Cc1ccccc1 + ClCl ⇌ CS(=O)(=O)c1cscc1Cc1ccccc1Cl + Cl", "type": "chlorination of the aromatic ring", "heat_of_reaction_kj_per_mol": -120, "delta_g_kj_per_mol": -116, "log10_k": 20.3}
{"reaction": "CC(=O)Oc1cccc(C(=O)NCC(N)=O)c1 + C ⇌ CC(=O)Oc1cccc(C)c1 + NC(=O)CNC=O", "type": "exchange of groups with methane", "heat_of_reaction_kj_per_mol": 37, "delta_g_kj_per_mol": 22, "log10_k": -3.9}
{"reaction": "CC(=O)Oc1cccc(C(=O)NCC(N)=O)c1 + ClCl ⇌ CC(=O)Oc1cccc(C(=O)NC(Cl)C(N)=O)c1 + Cl", "type": "chlorination of a saturated carbon", "heat_of_reaction_kj_per_mol": -117, "delta_g_kj_per_mol": -115, "log10_k": 20.2}
{"reaction": "CSC(N)C(=O)NCC(F)(F)F + O ⇌ CSC(N)C(=O)O + NCC(F)(F)F", "type": "hydrolysis of the C(=O)-N bond", "heat_of_reaction_kj_per_mol": 24, "delta_g_kj_per_mol": 16, "log10_k": -2.9}
{"reaction": "CSC(N)C(=O)NCC(F)(F)F + C ⇌ CC(=O)NCC(F)(F)F + CSCN", "type": "exchange of groups with methane", "heat_of_reaction_kj_per_mol": 24, "delta_g_kj_per_mol": 8, "log10_k": -1.4}
{"reaction": "O=C(Br)C(=O)[N+](=O)[O-] + Cl ⇌ O=C(Cl)C(=O)[N+](=O)[O-] + Br", "type": "exchange of bromine for chlorine", "heat_of_reaction_kj_per_mol": 5, "delta_g_kj_per_mol": 5, "log10_k": -0.8}
{"reaction": "O=C(Br)C(=O)[N+](=O)[O-] + 3 [H][H] ⇌ NC(=O)C(=O)Br + 2 O", "type": "reduction of the nitro group with hydrogen", "heat_of_reaction_kj_per_mol": -575, "delta_g_kj_per_mol": -560, "log10_k": 98.1}
{"reaction": "CC(=O)CC(=O)OCN + ClCl ⇌ CC(=O)C(Cl)C(=O)OCN + Cl", "type": "chlorination of a saturated carbon", "heat_of_reaction_kj_per_mol": -101, "delta_g_kj_per_mol": -99, "log10_k": 17.3}
{"reaction": "CC(=O)CC(=O)OCN + C#N ⇌ CC(O)(C#N)CC(=O)OCN", "type": "addition of hydrogen cyanide to the carbonyl group", "heat_of_reaction_kj_per_mol": -60, "delta_g_kj_per_mol": -8, "log10_k": 1.4}
{"reaction": "NCC(=O)c1cccc(C(F)(F)F)c1 + NO ⇌ NCC(=NO)c1cccc(C(F)(F)F)c1 + O", "type": "oxime formation", "heat_of_reaction_kj_per_mol": -38, "delta_g_kj_per_mol": -30, "log10_k": 5.2}
{"reaction": "NCC(=O)c1cccc(C(F)(F)F)c1 + O[N+](=O)[O-] ⇌ NCC(=O)c1cccc(C(F)(F)F)c1[N+](=O)[O-] + O", "type": "nitration of the aromatic ring with nitric acid", "heat_of_reaction_kj_per_mol": -73, "delta_g_kj_per_mol": -65, "log10_k": 11.3}
{"reaction": "CC(=O)c1ccnc(Cl)c1 + C ⇌ CC=O + Cc1ccnc(Cl)c1", "type": "exchange of groups with methane", "heat_of_reaction_kj_per_mol": 31, "delta_g_kj_per_mol": 19, "log10_k": -3.4}
{"reaction": "CC(=O)c1ccnc(Cl)c1 + ClCl ⇌ CC(=O)c1ccnc(Cl)c1Cl + Cl", "type": "chlorination of the aromatic ring", "heat_of_reaction_kj_per_mol": -95, "delta_g_kj_per_mol": -92, "log10_k": 16.2}
{"reaction": "CCC1CSC(OC(F)(F)F)SC1 + ClCl ⇌ CCC1CSC(Cl)(OC(F)(F)F)SC1 + Cl", "type": "chlorination of a saturated carbon", "heat_of_reaction_kj_per_mol": -99, "delta_g_kj_per_mol": -94, "log10_k": 16.4}
{"reaction": "COc1ccc(C2=CCC2)cc1 + O ⇌ COc1ccc(C2(O)CCC2)cc1", "type": "addition of water to the C=C bond", "heat_of_reaction_kj_per_mol": -44, "delta_g_kj_per_mol": 6, "log10_k": -1.0}
{"reaction": "COc1ccc(C2=CCC2)cc1 + O ⇌ COc1ccc(C2CCC2O)cc1", "type": "addition of water to the C=C bond", "heat_of_reaction_kj_per_mol": -44, "delta_g_kj_per_mol": 5, "log10_k": -0.8}
{"reaction": "CN(C)CC(=O)OCN + O ⇌ CN(C)CC(=O)O + NCO", "type": "hydrolysis of the C(=O)-O bond", "heat_of_reaction_kj_per_mol": 12, "delta_g_kj_per_mol": 7, "log10_k": -1.2}
{"reaction": "CN(C)CC(=O)OCN + C ⇌ CC(=O)OCN + CN(C)C", "type": "exchange of groups with methane", "heat_of_reaction_kj_per_mol": 7, "delta_g_kj_per_mol": -3, "log10_k": 0.5}